# Electron affinities of radicals (calculated, gas phase, 298.15 K, ±0.6 kcal/mol)

radical	anion	electron affinity (kcal/mol)
NCC1CC[C]1C(=O)O	NCC1CC[C-]1C(=O)O	40.1
NCC1CCC1C([O])=O	NCC1CCC1C(=O)[O-]	83.5
COC1=C[N]C(N(C)C)=N1	COc1c[n-]c(N(C)C)n1	34.9
COc1cccc(Oc2cc3c(cc2C)CC[N]CCC3)c1	COc1cccc(Oc2cc3c(cc2C)CC[N-]CCC3)c1	25.0
[CH2]C(=O)Nc1cccc2cc(N)[nH]c12	[CH2-]C(=O)Nc1cccc2cc(N)[nH]c12	52.0
CC(=O)[N]c1cccc2cc(N)[nH]c12	CC(=O)[N-]c1cccc2cc(N)[nH]c12	61.6
CC(=O)Nc1cccc2cc([NH])[nH]c12	CC(=O)Nc1cccc2cc([NH-])[nH]c12	44.2
CC(=O)Nc1cccc2c1[N]C(N)=C2	CC(=O)Nc1cccc2cc(N)[n-]c12	55.8
C[Si](C)(C)[CH]C(=O)Cc1ccc(Cl)cc1	C[Si](C)(C)[CH-]C(=O)Cc1ccc(Cl)cc1	58.6
C[Si](C)(C)CC(=O)[CH]c1ccc(Cl)cc1	C[Si](C)(C)CC(=O)[CH-]c1ccc(Cl)cc1	53.9
[CH2]C(=O)Oc1ccoc1	[CH2-]C(=O)Oc1ccoc1	48.7